Calculated positions (Å), displacements from the relaxed shape (Å), forces (eV/Å, ±0.009) and work on the way back, half of force times distance (eV), a distorted molecule. Atoms in the order of the SMILES, hydrogens last

## C#CCC(=O)C[C@H](O)C=C

atom x y z dx dy dz Fx Fy Fz work
C1 3.585 0.250 1.255 -0.034 -0.017 -0.006 2.856 3.580 2.846 0.088
C2 2.982 -0.513 0.611 -0.003 0.025 -0.017 -2.444 -3.306 -2.343 0.018
C3 2.200 -1.512 -0.124 0.015 -0.006 -0.009 -1.050 1.432 -0.712 0.009
C4 0.651 -1.328 0.089 -0.037 -0.005 -0.026 2.060 0.901 -0.016 0.040
O5 0.028 -2.261 0.511 0.013 -0.006 0.013 -0.828 -0.293 0.065 0.004
C6 0.090 0.067 -0.213 -0.015 0.036 -0.019 -0.359 -1.724 0.187 0.030
C7 -1.351 0.154 0.232 0.013 0.006 0.028 -1.173 0.045 -2.417 0.041
O8 -2.163 -0.780 -0.541 -0.006 -0.006 -0.028 0.809 0.342 0.969 0.017
C9 -1.865 1.524 -0.051 -0.004 -0.012 0.000 -0.699 0.269 -0.243 0.000
C10 -2.901 1.828 -0.844 -0.012 -0.004 -0.003 0.166 -0.858 0.123 -0.001
H11 4.178 0.963 1.823 -0.010 -0.006 0.002 -0.561 -0.632 -0.494 -0.004
H12 2.429 -2.512 0.147 -0.015 0.012 -0.022 0.326 -0.817 0.348 0.011
H13 2.393 -1.384 -1.201 0.018 0.005 -0.016 -0.035 -0.097 0.256 0.003
H14 0.653 0.805 0.301 -0.058 0.013 0.000 0.842 0.577 0.506 0.021
H15 0.221 0.241 -1.280 0.018 0.038 -0.010 -0.266 0.089 -0.109 0.000
H16 -1.465 -0.042 1.273 -0.027 0.014 -0.007 0.126 -0.343 0.892 0.007
H17 -1.843 -1.633 -0.222 0.015 0.012 0.012 -0.215 -0.086 -0.197 0.003
H18 -1.352 2.318 0.458 -0.034 -0.006 -0.002 0.241 0.308 0.218 0.005
H19 -3.211 2.856 -0.945 -0.014 -0.001 0.041 -0.056 -0.034 -0.153 0.003
H20 -3.444 1.019 -1.358 -0.007 -0.033 -0.010 0.259 0.648 0.276 0.013

Sum of the work: 0.308 eV. Energy above the relaxed shape: 0.311 eV